**Calculated reaction energies (isolated molecules, 298.15 K, ±0.6 kcal/mol)**

reaction: reaction enthalpy (kcal/mol)
CC(=O)C(C)CCC=O + methane (C) ⇌ formaldehyde (C=O) + CCCC(C)C(C)=O: 11.6
CC(=O)C(C)CCC=O + methanol (CO) ⇌ COC(C)(O)C(C)CCC=O: -6.8
CC(=O)C(C)CCC=O + methane (C) ⇌ CC(=O)C(C)C + propanal (CCC=O): 3.4
CC(=O)C(C)CCC=O + hydroxylamine (NO) ⇌ CC(=NO)C(C)CCC=O + water (O): -10.6